Computed conformers (gas phase, atoms numbered as in the SMILES, hydrogens last, from a machine-learned potential, ±0.1 kcal/mol)

CS(=O)(=O)[C@H]1CC[C@@H](/C(=N/O)SCO)CC1

conformer,shape,relative energy (kcal/mol)
1,C1-S2-C5-C6 165°; C7-C8-C9-N10 24°; C9-N10-O11-H26 178°; C8-C9-S12-C13 -150°; C9-S12-C13-O14 -92°; S2 on C5 axial; C9 on C8 equatorial; hydrogen bond O14-H···O11 1.97 Å,0.00
2,C1-S2-C5-C6 66°; C7-C8-C9-N10 -112°; C9-N10-O11-H26 177°; C8-C9-S12-C13 -148°; C9-S12-C13-O14 -95°; S2 on C5 axial; C9 on C8 equatorial; hydrogen bond O14-H···O11 1.97 Å,0.11
3,C1-S2-C5-C6 163°; C7-C8-C9-N10 -112°; C9-N10-O11-H26 176°; C8-C9-S12-C13 -162°; C9-S12-C13-O14 56°; S2 on C5 axial; C9 on C8 equatorial; hydrogen bond O14-H···O11 2.02 Å,0.73
4,C1-S2-C5-C6 72°; C7-C8-C9-N10 63°; C9-N10-O11-H26 180°; C8-C9-S12-C13 -174°; C9-S12-C13-O14 -75°; S2 on C5 axial; C9 on C8 equatorial; hydrogen bond O14-H···O11 1.97 Å,0.91
5,C1-S2-C5-C6 71°; C7-C8-C9-N10 -92°; C9-N10-O11-H26 -1°; C8-C9-S12-C13 -74°; C9-S12-C13-O14 108°; S2 on C5 axial; C9 on C8 equatorial; hydrogen bond O14-H···O3 1.90 Å,1.93

CS(=O)(=O)[C@H]1CC[C@H](/C(=N\O)SCO)CC1

conformer,shape,relative energy (kcal/mol)
1,C1-S2-C5-C6 63°; C7-C8-C9-N10 151°; C9-N10-O11-H26 -178°; C8-C9-S12-C13 -168°; C9-S12-C13-O14 -69°; S2 on C5 equatorial; C9 on C8 equatorial; hydrogen bond O14-H···N10 2.13 Å,0.00
2,C1-S2-C5-C6 62°; C7-C8-C9-N10 156°; C9-N10-O11-H26 -177°; C8-C9-S12-C13 179°; C9-S12-C13-O14 67°; S2 on C5 equatorial; C9 on C8 equatorial; hydrogen bond O14-H···N10 2.13 Å,0.28
3,C1-S2-C5-C6 63°; C7-C8-C9-N10 -66°; C9-N10-O11-H26 180°; C8-C9-S12-C13 -174°; C9-S12-C13-O14 -67°; S2 on C5 equatorial; C9 on C8 equatorial; hydrogen bond O14-H···N10 2.13 Å,1.22
4,C1-S2-C5-C6 -64°; C7-C8-C9-N10 -61°; C9-N10-O11-H26 -179°; C8-C9-S12-C13 173°; C9-S12-C13-O14 68°; S2 on C5 equatorial; C9 on C8 equatorial; hydrogen bond O14-H···N10 2.14 Å,1.41
5,C1-S2-C5-C6 174°; C7-C8-C9-N10 87°; C9-N10-O11-H26 -179°; C8-C9-S12-C13 165°; C9-S12-C13-O14 -73°; S2 on C5 equatorial; C9 on C8 equatorial,3.97

CS(=O)(=O)[C@@H]1CC[C@@H](C(F)F)C1

conformer,shape,relative energy (kcal/mol)
1,C1-S2-C5-C6 -62°; C7-C8-C9-F10 57°,0.00
2,C1-S2-C5-C6 -174°; C7-C8-C9-F10 60°,0.03
3,C1-S2-C5-C6 -70°; C7-C8-C9-F10 -62°,1.04
4,C1-S2-C5-C6 66°; C7-C8-C9-F10 179°,1.54
5,C1-S2-C5-C6 57°; C7-C8-C9-F10 -177°,2.08

CS(=O)(=O)[C@@H]1CC[C@H](C(F)F)C1

conformer,shape,relative energy (kcal/mol)
1,C1-S2-C5-C6 -171°; C7-C8-C9-F10 62°,0.00
2,C1-S2-C5-C6 -70°; C7-C8-C9-F10 -179°,0.40
3,C1-S2-C5-C6 178°; C7-C8-C9-F10 -61°,0.99
4,C1-S2-C5-C6 -65°; C7-C8-C9-F10 62°,1.73
5,C1-S2-C5-C6 56°; C7-C8-C9-F10 -58°,1.73